## Bonds broken and formed (computed, isolated molecules, 298.15 K, bond dissociation enthalpies in kcal/mol, from a machine-learned potential, ±0.5 kcal/mol)

CCCC#N + ammonia, N -> N#CCCN + methane, C: ΔH 6.4 kcal/mol
  broken: C-C in CCCC#N 91.3, N-H in ammonia, N 107.2
  formed: C-N in N#CCCN 87.4, C-H in methane, C 104.7

C[Si](C)(C)CC(CO)CC(=O)O + chloromethane, CCl -> acetic acid, CC(=O)O + C[Si](C)(C)CC(CO)CCl: ΔH -1.6 kcal/mol
  broken: C-C in C[Si](C)(C)CC(CO)CC(=O)O 94.4, C-Cl in chloromethane, CCl 83.6
  formed: C-C in acetic acid, CC(=O)O 93.8, C-Cl in C[Si](C)(C)CC(CO)CCl 85.8